Heats of reaction (computed, isolated molecules, 298.15 K, from a machine-learned potential, ±3 kJ/mol):

reaction,type,ΔH (kJ/mol),Gibbs energy of reaction (kJ/mol)
Fc1cc(C(F)(F)F)[nH]n1 + ClCl → Fc1n[nH]c(C(F)(F)F)c1Cl + Cl,chlorination of the aromatic ring,-95,-93
Fc1cc(C(F)(F)F)[nH]n1 + O[N+](=O)[O-] → O=[N+]([O-])c1c(F)n[nH]c1C(F)(F)F + O,nitration of the aromatic ring with nitric acid,-81,-74
Fc1cc(S)[nH]n1 + O[N+](=O)[O-] → O=[N+]([O-])c1c(F)n[nH]c1S + O,nitration of the aromatic ring with nitric acid,-102,-95
Fc1cc(S)[nH]n1 + ClCl → Fc1n[nH]c(S)c1Cl + Cl,chlorination of the aromatic ring,-101,-100
Fc1cc[nH]n1 + O[N+](=O)[O-] → O=[N+]([O-])c1c[nH]nc1F + O,nitration of the aromatic ring with nitric acid,-98,-93
Fc1cc[nH]n1 + O[N+](=O)[O-] → O=[N+]([O-])c1cc(F)n[nH]1 + O,nitration of the aromatic ring with nitric acid,-105,-99